Calculated positions (Å), relaxed molecules. Atoms in no particular order

atom x y z
H1 1.553 -2.561 -2.901
H2 -0.795 -0.143 3.129
H3 -0.953 3.631 0.907
H4 -2.176 0.919 0.181
H5 0.512 1.997 3.590
H6 1.381 -0.174 -2.302
C7 0.495 -0.797 -2.290
C8 -0.539 -2.950 -2.617
C9 -0.729 -0.233 -1.934
C10 -0.792 2.583 0.732
H11 -0.466 -3.995 -2.878
C12 0.593 -2.144 -2.629
C13 -0.190 1.473 1.030
C14 -1.861 -1.052 -1.938
H15 2.010 1.057 3.600
C16 0.017 -0.484 2.486
C17 -1.769 -2.396 -2.274
C18 1.317 1.610 2.965
H19 2.611 -0.382 1.606
H20 -2.823 -0.629 -1.679
C21 -0.833 1.212 -1.525
H22 1.849 2.456 2.531
H23 0.702 -1.084 3.085
C24 1.903 0.180 0.994
H25 -2.657 -3.013 -2.271
C26 0.762 0.702 1.871
H27 0.120 1.716 -1.698
C28 -1.219 1.379 -0.064
H29 -1.580 1.711 -2.149
H30 2.439 1.005 0.521
H31 -0.405 -1.118 1.705
H32 1.523 -0.479 0.215

SMILES: CC(C)(C)C1=C[C@H]1Cc1ccccc1

---

atom x y z
H1 1.692 0.771 -1.172
H2 0.789 -0.710 -1.471
C3 0.304 0.218 0.390
N4 -1.060 1.628 -2.454
C5 -0.264 1.047 -1.851
O6 -0.822 -1.928 0.422
C7 1.015 0.811 1.324
O8 1.635 1.329 2.160
C9 0.719 0.297 -1.058
H10 -1.776 -0.184 0.173
H11 -0.128 -2.311 0.964
H12 -1.168 -0.416 1.814
C13 -0.934 -0.554 0.758

SMILES: N#CCC(=C=O)CO

---

atom x y z
C1 1.474 2.696 -2.969
H2 2.909 1.437 -1.111
O3 -0.080 -3.634 0.651
H4 -1.375 0.291 1.946
O5 -1.769 -2.255 2.103
H6 -1.091 2.331 -2.351
H7 -1.971 1.064 -0.424
C8 -0.027 0.507 0.312
C9 0.964 1.953 -1.854
C10 -0.901 1.130 -0.580
C11 -1.246 -1.597 0.981
H12 -2.038 -1.352 0.262
C13 1.844 1.343 -0.960
H14 0.280 -2.085 -0.588
H15 2.021 0.153 0.819
O16 0.438 -0.598 2.369
N17 1.886 3.295 -3.871
C18 1.347 0.622 0.118
C19 -0.255 -2.498 0.278
C20 -0.589 -0.294 1.456
C21 -0.416 1.847 -1.662
H22 -1.453 -3.169 2.046
H23 0.048 -1.186 3.025

SMILES: N#Cc1ccc([C@H](O)[C@H](O)C=O)cc1